## Computed bond dissociation enthalpy by substituent (gas phase, 298.15 K, ±0.02 eV)

substituent: molecule; product; bond dissociation enthalpy (eV)
trifluoromethoxy: O=C(O)N(OC(F)(F)F)c1ccco1; O=[C]O + FC(F)(F)O[N]c1ccco1; 2.675
fluoro: O=C(O)N(F)c1ccco1; O=[C]O + F[N]c1ccco1; 2.729
propynyl: CC#CN(C(=O)O)c1ccco1; CC#C[N]c1ccco1 + O=[C]O; 2.775
carboxy: O=C(O)N(C(=O)O)c1ccco1; O=[C]O + O=C(O)[N]c1ccco1; 3.254
carbamoyl: NC(=O)N(C(=O)O)c1ccco1; NC(=O)[N]c1ccco1 + O=[C]O; 3.278
H: O=C(O)Nc1ccco1; O=[C]O + [NH]c1ccco1; 3.313

methylthio: CSC(C)CC=O; CSC(C)[CH]C=O + [H]; 3.834
isopropyl: CC(C)C(C)CC=O; CC(C)C(C)[CH]C=O + [H]; 3.904
mercapto: CC(S)CC=O; CC(S)[CH]C=O + [H]; 3.909
phosphono: CC(CC=O)P(=O)(O)O; CC([CH]C=O)P(=O)(O)O + [H]; 3.916
ethyl: CCC(C)CC=O; CCC(C)[CH]C=O + [H]; 3.932
H: CCCC=O; CC[CH]C=O + [H]; 3.933
phenyl: CC(CC=O)c1ccccc1; CC([CH]C=O)c1ccccc1 + [H]; 3.934
diazomethyl: CC(C=[N+]=[N-])CC=O; CC([CH]C=O)C=[N+]=[N-] + [H]; 3.946
vinyl: C=CC(C)CC=O; C=CC(C)[CH]C=O + [H]; 3.950
formyl: CC(C=O)CC=O; CC([CH]C=O)C=O + [H]; 3.963
methoxy: COC(C)CC=O; COC(C)[CH]C=O + [H]; 3.964
acetyl: CC(=O)C(C)CC=O; CC(=O)C(C)[CH]C=O + [H]; 3.983
acetamido: CC(=O)NC(C)CC=O; CC(=O)NC(C)[CH]C=O + [H]; 3.983
ethynyl: C#CC(C)CC=O; C#CC(C)[CH]C=O + [H]; 3.984
chloro: CC(Cl)CC=O; CC(Cl)[CH]C=O + [H]; 3.994
carboxy: CC(CC=O)C(=O)O; CC([CH]C=O)C(=O)O + [H]; 3.995
trifluoromethyl: CC(CC=O)C(F)(F)F; CC([CH]C=O)C(F)(F)F + [H]; 4.006
nitrooxy: CC(CC=O)O[N+](=O)[O-]; CC([CH]C=O)O[N+](=O)[O-] + [H]; 4.017
nitroamino: CC(CC=O)N[N+](=O)[O-]; CC([CH]C=O)N[N+](=O)[O-] + [H]; 4.024
hydroxy: CC(O)CC=O; CC(O)[CH]C=O + [H]; 4.036

acetoxy: C#CC1CN(OC(C)=O)CCO1; C#C[C]1CN(OC(C)=O)CCO1 + [H]; 3.725
H: C#CC1CNCCO1; C#C[C]1CNCCO1 + [H]; 3.731
dimethylamino: C#CC1CN(N(C)C)CCO1; C#C[C]1CN(N(C)C)CCO1 + [H]; 3.738
mercapto: C#CC1CN(S)CCO1; C#C[C]1CN(S)CCO1 + [H]; 3.740
hydroxy: C#CC1CN(O)CCO1; C#C[C]1CN(O)CCO1 + [H]; 3.743
amino: C#CC1CN(N)CCO1; C#C[C]1CN(N)CCO1 + [H]; 3.745
methoxy: C#CC1CN(OC)CCO1; C#C[C]1CN(OC)CCO1 + [H]; 3.747
benzyl: C#CC1CN(Cc2ccccc2)CCO1; C#C[C]1CN(Cc2ccccc2)CCO1 + [H]; 3.750
cyclopropyl: C#CC1CN(C2CC2)CCO1; C#C[C]1CN(C2CC2)CCO1 + [H]; 3.757
acetamido: C#CC1CN(NC(C)=O)CCO1; C#C[C]1CN(NC(C)=O)CCO1 + [H]; 3.757
vinyl: C#CC1CN(C=C)CCO1; C#C[C]1CN(C=C)CCO1 + [H]; 3.759
carbamoyl: C#CC1CN(C(N)=O)CCO1; C#C[C]1CN(C(N)=O)CCO1 + [H]; 3.760
phenyl: C#CC1CN(c2ccccc2)CCO1; C#C[C]1CN(c2ccccc2)CCO1 + [H]; 3.764
acetyl: C#CC1CN(C(C)=O)CCO1; C#C[C]1CN(C(C)=O)CCO1 + [H]; 3.765
methoxycarbonyl: C#CC1CN(C(=O)OC)CCO1; C#C[C]1CN(C(=O)OC)CCO1 + [H]; 3.775
nitro: C#CC1CN([N+](=O)[O-])CCO1; C#C[C]1CN([N+](=O)[O-])CCO1 + [H]; 3.776
carboxy: C#CC1CN(C(=O)O)CCO1; C#C[C]1CN(C(=O)O)CCO1 + [H]; 3.777
trifluoromethyl: C#CC1CN(C(F)(F)F)CCO1; C#C[C]1CN(C(F)(F)F)CCO1 + [H]; 3.780
formyl: C#CC1CN(C=O)CCO1; C#C[C]1CN(C=O)CCO1 + [H]; 3.795
methylsulfonyl: C#CC1CN(S(C)(=O)=O)CCO1; C#C[C]1CN(S(C)(=O)=O)CCO1 + [H]; 3.801